Reaction energies (computed, gas phase, 298.15 K, machine-learned potential, ±0.9 kcal/mol):

| reaction | reaction enthalpy (kcal/mol) |
| --- | --- |
| C=CC(C#N)(Sc1ccns1)c1nnns1 + C=CC=C (1,3-butadiene) ⇌ N#CC(Sc1ccns1)(c1nnns1)C1CC=CCC1 | -42.5 |
| C=CC(C#N)(Sc1ccns1)c1nnns1 + Br (hydrogen bromide) ⇌ N#CC(CCBr)(Sc1ccns1)c1nnns1 | -17.0 |